# Computed reaction enthalpies from bond strengths (isolated molecules, 298.15 K, bond dissociation enthalpies in kJ/mol, ±1.9 kJ/mol)

N#CC=CC1CO1 + S -> SC=CC1CO1 + C#N; broken C-C in N#CC=CC1CO1 556.7, S-H in S 380.5; formed C-S in SC=CC1CO1 365.4, C-H in C#N 528.3; ΔH 937.2 - 893.7 = 43.5 kJ/mol